Computed conformers (gas phase, atoms numbered as in the SMILES, hydrogens last, from a machine-learned potential, ±0.004 eV):

CO[C@H]1COC(=O)[C@@H]1c1ccc(C)cc1:

conformer: shape | ΔE (eV)
1: C1-O2-C3-C4 167°; C6-C8-C9-C10 -56° | 0.000
2: C1-O2-C3-C4 170°; C6-C8-C9-C10 158° | 0.008
3: C1-O2-C3-C4 171°; C6-C8-C9-C10 155° | 0.009
4: C1-O2-C3-C4 79°; C6-C8-C9-C10 -20° | 0.022
5: C1-O2-C3-C4 75°; C6-C8-C9-C10 156° | 0.028

CN(C)[C@H](NC1CCCC1)c1c[nH]nn1:

1: C1-N2-C4-N5 55°; N2-C4-N5-C6 145°; C4-N5-C6-C7 -78°; N2-C4-C11-C12 -39° | 0.000
2: C1-N2-C4-N5 64°; N2-C4-N5-C6 62°; C4-N5-C6-C7 174°; N2-C4-C11-C12 87° | 0.001
3: C1-N2-C4-N5 -66°; N2-C4-N5-C6 122°; C4-N5-C6-C7 65°; N2-C4-C11-C12 -39°; hydrogen bond N5-H···N15 2.26 Å | 0.008
4: C1-N2-C4-N5 -67°; N2-C4-N5-C6 121°; C4-N5-C6-C7 -176°; N2-C4-C11-C12 -37°; hydrogen bond N5-H···N15 2.27 Å | 0.008

CS/C=C/C=C/c1ccc(C(F)(F)F)cc1:

1: C1-S2-C3-C4 -156°; C3-C4-C5-C6 180°; C5-C6-C7-C8 -2°; C9-C10-C11-F12 -78° | 0.000
2: C1-S2-C3-C4 -158°; C3-C4-C5-C6 -179°; C5-C6-C7-C8 -171°; C9-C10-C11-F12 19° | 0.001
3: C1-S2-C3-C4 -167°; C3-C4-C5-C6 178°; C5-C6-C7-C8 -9°; C9-C10-C11-F12 -82° | 0.003

CS/C=C/C=C\c1ccc(C(F)(F)F)cc1:

1: C1-S2-C3-C4 159°; C3-C4-C5-C6 -175°; C5-C6-C7-C8 -144°; C9-C10-C11-F12 179° | 0.000
2: C1-S2-C3-C4 163°; C3-C4-C5-C6 -174°; C5-C6-C7-C8 39°; C9-C10-C11-F12 59° | 0.001
3: C1-S2-C3-C4 -170°; C3-C4-C5-C6 175°; C5-C6-C7-C8 -40°; C9-C10-C11-F12 -105° | 0.002
4: C1-S2-C3-C4 -162°; C3-C4-C5-C6 -38°; C5-C6-C7-C8 -47°; C9-C10-C11-F12 32° | 0.151

CS/C=C\C=C/c1ccc(C(F)(F)F)cc1:

1: C1-S2-C3-C4 -162°; C3-C4-C5-C6 -168°; C5-C6-C7-C8 36°; C9-C10-C11-F12 37° | 0.000
2: C1-S2-C3-C4 158°; C3-C4-C5-C6 170°; C5-C6-C7-C8 145°; C9-C10-C11-F12 -104° | 0.000
3: C1-S2-C3-C4 162°; C3-C4-C5-C6 170°; C5-C6-C7-C8 -37°; C9-C10-C11-F12 46° | 0.001
4: C1-S2-C3-C4 -160°; C3-C4-C5-C6 -169°; C5-C6-C7-C8 -146°; C9-C10-C11-F12 -177° | 0.001

CS/C=C\C=C\c1ccc(C(F)(F)F)cc1:

1: C1-S2-C3-C4 -156°; C3-C4-C5-C6 -176°; C5-C6-C7-C8 4°; C9-C10-C11-F12 -71° | 0.000
2: C1-S2-C3-C4 -160°; C3-C4-C5-C6 -177°; C5-C6-C7-C8 -4°; C9-C10-C11-F12 -116° | 0.003
3: C1-S2-C3-C4 -159°; C3-C4-C5-C6 -174°; C5-C6-C7-C8 11°; C9-C10-C11-F12 -24° | 0.004
4: C1-S2-C3-C4 -172°; C3-C4-C5-C6 -177°; C5-C6-C7-C8 -169°; C9-C10-C11-F12 -73° | 0.005
5: C1-S2-C3-C4 72°; C3-C4-C5-C6 -174°; C5-C6-C7-C8 -171°; C9-C10-C11-F12 -70° | 0.105